# Reaction enthalpies from bond strengths, computed (gas phase, 298.15 K, bond dissociation enthalpies in kJ/mol, ±2 kJ/mol)

O=C(c1ccnnn1)C1COCN1 + Cl (hydrogen chloride) → Clc1ccnnn1 + O=CC1COCN1; broken C-C in O=C(c1ccnnn1)C1COCN1 396, Cl-H in Cl (hydrogen chloride) 431; formed C-Cl in Clc1ccnnn1 381, C-H in O=CC1COCN1 376; ΔH 827 - 757 = 70 kJ/mol